**Computed conformers (gas phase, atoms numbered as in the SMILES, hydrogens last, ±0.1 kcal/mol)**

CC(=O)NCSSCc1ccccc1:

conformer: shape, energy above the lowest (kcal/mol)
1: C1-C2-N4-C5 168°; C2-N4-C5-S6 -84°; N4-C5-S6-S7 -59°; C5-S6-S7-C8 -89°; S6-S7-C8-C9 59°, 0.00
2: C1-C2-N4-C5 -166°; C2-N4-C5-S6 96°; N4-C5-S6-S7 -45°; C5-S6-S7-C8 -75°; S6-S7-C8-C9 -39°, 0.19
3: C1-C2-N4-C5 173°; C2-N4-C5-S6 -91°; N4-C5-S6-S7 -166°; C5-S6-S7-C8 -89°; S6-S7-C8-C9 62°, 1.08
4: C1-C2-N4-C5 -169°; C2-N4-C5-S6 85°; N4-C5-S6-S7 -117°; C5-S6-S7-C8 85°; S6-S7-C8-C9 50°, 1.40
5: C1-C2-N4-C5 -12°; C2-N4-C5-S6 -74°; N4-C5-S6-S7 -102°; C5-S6-S7-C8 93°; S6-S7-C8-C9 -63°, 1.44

CC(=O)OCSSCB(O)O:

1: C1-C2-O4-C5 175°; C2-O4-C5-S6 -82°; O4-C5-S6-S7 -53°; C5-S6-S7-C8 -81°; S6-S7-C8-B9 84°, 0.00
2: C1-C2-O4-C5 177°; C2-O4-C5-S6 -78°; O4-C5-S6-S7 -78°; C5-S6-S7-C8 -89°; S6-S7-C8-B9 -177°, 2.75
3: C1-C2-O4-C5 -178°; C2-O4-C5-S6 -178°; O4-C5-S6-S7 -73°; C5-S6-S7-C8 88°; S6-S7-C8-B9 179°, 2.78
4: C1-C2-O4-C5 -178°; C2-O4-C5-S6 -178°; O4-C5-S6-S7 -72°; C5-S6-S7-C8 87°; S6-S7-C8-B9 180°, 5.09

CC(=O)OCSSCBr:

1: C1-C2-O4-C5 -178°; C2-O4-C5-S6 76°; O4-C5-S6-S7 83°; C5-S6-S7-C8 95°; S6-S7-C8-Br9 -74°, 0.00
2: C1-C2-O4-C5 -179°; C2-O4-C5-S6 87°; O4-C5-S6-S7 -118°; C5-S6-S7-C8 92°; S6-S7-C8-Br9 175°, 1.19
3: C1-C2-O4-C5 179°; C2-O4-C5-S6 177°; O4-C5-S6-S7 72°; C5-S6-S7-C8 -86°; S6-S7-C8-Br9 -72°, 1.45
4: C1-C2-O4-C5 177°; C2-O4-C5-S6 -78°; O4-C5-S6-S7 -76°; C5-S6-S7-C8 -88°; S6-S7-C8-Br9 -68°, 1.59
5: C1-C2-O4-C5 -178°; C2-O4-C5-S6 -179°; O4-C5-S6-S7 -70°; C5-S6-S7-C8 87°; S6-S7-C8-Br9 -178°, 1.75

CC(=O)OCSSCC(C)(C)C:

1: C1-C2-O4-C5 176°; C2-O4-C5-S6 -80°; O4-C5-S6-S7 -78°; C5-S6-S7-C8 88°; S6-S7-C8-C9 92°, 0.00
2: C1-C2-O4-C5 176°; C2-O4-C5-S6 -80°; O4-C5-S6-S7 -75°; C5-S6-S7-C8 86°; S6-S7-C8-C9 175°, 0.32
3: C1-C2-O4-C5 -176°; C2-O4-C5-S6 78°; O4-C5-S6-S7 76°; C5-S6-S7-C8 91°; S6-S7-C8-C9 92°, 0.89
4: C1-C2-O4-C5 178°; C2-O4-C5-S6 178°; O4-C5-S6-S7 72°; C5-S6-S7-C8 -88°; S6-S7-C8-C9 -93°, 1.00
5: C1-C2-O4-C5 178°; C2-O4-C5-S6 -178°; O4-C5-S6-S7 72°; C5-S6-S7-C8 -89°; S6-S7-C8-C9 173°, 1.42

CC(=O)OCSSCCC(=O)O:

1: C1-C2-O4-C5 -176°; C2-O4-C5-S6 78°; O4-C5-S6-S7 72°; C5-S6-S7-C8 -83°; S6-S7-C8-C9 -62°, 0.00
2: C1-C2-O4-C5 -173°; C2-O4-C5-S6 103°; O4-C5-S6-S7 -54°; C5-S6-S7-C8 -78°; S6-S7-C8-C9 -63°, 2.03
3: C1-C2-O4-C5 177°; C2-O4-C5-S6 -77°; O4-C5-S6-S7 -78°; C5-S6-S7-C8 -87°; S6-S7-C8-C9 -65°, 2.26
4: C1-C2-O4-C5 179°; C2-O4-C5-S6 178°; O4-C5-S6-S7 73°; C5-S6-S7-C8 -87°; S6-S7-C8-C9 -71°, 2.33
5: C1-C2-O4-C5 179°; C2-O4-C5-S6 -85°; O4-C5-S6-S7 167°; C5-S6-S7-C8 -93°; S6-S7-C8-C9 68°, 2.64

CC(=O)OCSSCCc1ccccc1:

1: C1-C2-O4-C5 177°; C2-O4-C5-S6 -78°; O4-C5-S6-S7 -70°; C5-S6-S7-C8 86°; S6-S7-C8-C9 65°, 0.00
2: C1-C2-O4-C5 168°; C2-O4-C5-S6 -101°; O4-C5-S6-S7 45°; C5-S6-S7-C8 80°; S6-S7-C8-C9 174°, 0.76
3: C1-C2-O4-C5 -172°; C2-O4-C5-S6 103°; O4-C5-S6-S7 -53°; C5-S6-S7-C8 -78°; S6-S7-C8-C9 -64°, 1.44
4: C1-C2-O4-C5 180°; C2-O4-C5-S6 179°; O4-C5-S6-S7 77°; C5-S6-S7-C8 -79°; S6-S7-C8-C9 -61°, 1.61
5: C1-C2-O4-C5 176°; C2-O4-C5-S6 -78°; O4-C5-S6-S7 -77°; C5-S6-S7-C8 -89°; S6-S7-C8-C9 -67°, 1.88